One bond to hydrogen stretched or pressed, calculated positions (Å) and forces (kJ/mol/Å, ±0.9). Atoms in the order of the SMILES, hydrogens last

| molecule | bond | relaxed length (Å) | length (Å) | force on H, away from its neighbour (kJ/mol/Å) | energy above the relaxed shape (kJ/mol) |
| --- | --- | --- | --- | --- | --- |
| COOC(=O)Cc1ccc(C)cc1 | C1–H15 | 1.089 | 1.416 | -432.0 | 95.8 |
| Cc1cccc(B(O)O)c1 | C4–H15 | 1.082 | 1.298 | -401.5 | 53.2 |

**COOC(=O)Cc1ccc(C)cc1**

{"atoms": ["C", "O", "O", "C", "O", "C", "C", "C", "C", "C", "C", "C", "C", "H", "H", "H", "H", "H", "H", "H", "H", "H", "H", "H", "H"],
 "positions": [[2.214, 2.834, 1.227], [3.341, 2.107, 0.763], [2.834, 1.09, -0.123], [2.516, -0.044, 0.567], [2.614, -0.179, 1.751], [1.962, -1.056, -0.407], [0.456, -0.958, -0.436], [-0.3, -1.378, 0.659], [-1.683, -1.266, 0.643], [-2.35, -0.732, -0.462], [-3.85, -0.644, -0.482], [-1.589, -0.308, -1.547], [-0.202, -0.417, -1.536], [2.643, 3.618, 1.846], [1.369, 2.01, 2.009], [1.669, 3.271, 0.392], [2.373, -0.883, -1.398], [2.278, -2.036, -0.053], [0.201, -1.785, 1.527], [-2.255, -1.596, 1.5], [-4.237, -0.338, 0.489], [-4.293, -1.61, -0.723], [-4.191, 0.074, -1.227], [-2.083, 0.114, -2.412], [0.373, -0.076, -2.387]],
 "forces": [[-183.0, -225.1, 186.7], [-49.6, 7.2, 26.0], [5.3, 4.2, -7.9], [0.0, -4.6, 13.2], [3.6, -3.2, -8.8], [-0.5, 0.8, 2.2], [-3.8, 0.7, -2.9], [0.4, -0.3, -0.6], [0.8, 1.3, -2.4], [-2.1, -2.6, 4.5], [0.2, 5.3, -1.0], [2.0, 1.4, -3.6], [2.6, -0.6, 2.7], [-10.4, -15.0, 17.6], [253.6, 257.0, -237.3], [-18.2, -22.3, 11.1], [0.2, 0.2, -1.3], [0.3, 0.9, -0.3], [0.0, -0.1, 0.6], [-0.4, -0.3, 0.8], [0.3, -0.3, -0.8], [-0.6, -2.0, -0.6], [0.7, -2.3, 2.0], [-0.5, 0.2, 0.0], [-1.1, -0.3, 0.2]]}

**Cc1cccc(B(O)O)c1**

{"atoms": ["C", "C", "C", "C", "C", "C", "B", "O", "O", "C", "H", "H", "H", "H", "H", "H", "H", "H", "H"],
 "positions": [[1.264, 1.985, -1.715], [0.858, 0.709, -1.032], [1.476, -0.501, -1.344], [1.114, -1.676, -0.691], [0.125, -1.655, 0.281], [-0.517, -0.456, 0.615], [-1.63, -0.423, 1.704], [-2.211, 0.781, 1.997], [-1.972, -1.599, 2.314], [-0.135, 0.71, -0.053], [1.939, 2.565, -1.086], [0.396, 2.607, -1.925], [1.775, 1.783, -2.654], [2.246, -0.524, -2.105], [1.702, -2.791, -0.999], [-0.159, -2.567, 0.788], [-2.884, 0.756, 2.679], [-2.658, -1.53, 2.978], [-0.628, 1.642, 0.197]],
 "forces": [[0.9, -1.6, -1.3], [-5.5, -1.5, 5.2], [15.8, -17.6, -10.3], [162.1, -306.8, -86.0], [5.5, -25.1, 1.4], [4.8, 0.4, -5.4], [-2.5, 0.5, 2.3], [-0.8, -0.5, 2.2], [1.5, 0.7, -0.6], [0.4, 2.9, -0.3], [0.9, 0.1, 0.8], [-1.3, 0.7, 0.0], [0.3, -0.4, 0.1], [-1.3, 1.3, 0.8], [-181.9, 345.1, 95.1], [-0.3, 2.0, -0.5], [2.2, -0.6, -3.4], [-0.3, -0.2, 0.0], [-0.5, 0.7, -0.2]]}